## Conformers of CN1CCC[C@@H](Cl)[C@@H](C#N)C[C@@H]1F (computed, isolated molecules, atoms numbered as in the SMILES, hydrogens last, ±0.4 kJ/mol)

conformer: shape; energy above the lowest (kJ/mol)
- 1: differs in other angles; 0.0
- 2: differs in other angles; 14.8
- 3: differs in other angles; 17.8
- 4: differs in other angles; 20.8
- 5: differs in other angles; 22.3